Bond strengths (computed, gas phase, 298.15 K, ±0.02 eV):

c1noc2c1SCN2

| bond | radicals formed | bond dissociation enthalpy (eV) |
| --- | --- | --- |
| N-H | c1noc2c1SC[N]2 + [H] | 2.993 |
| C-H | [CH]1Nc2oncc2S1 + [H] | 3.697 |
| C-H | [c]1noc2c1SCN2 + [H] | 5.059 |

NCNCC(F)(F)F

| bond | radicals formed | bond dissociation enthalpy (eV) |
| --- | --- | --- |
| C-N | [CH2]N + [NH]CC(F)(F)F | 3.468 |
| C-N | [NH2] + [CH2]NCC(F)(F)F | 3.547 |
| C-N | [NH]CN + [CH2]C(F)(F)F | 3.649 |
| C-H | NCN[CH]C(F)(F)F + [H] | 3.973 |
| C-H | N[CH]NCC(F)(F)F + [H] | 3.986 |
| C-C | [CH2]NCN + F[C](F)F | 4.023 |
| N-H | NC[N]CC(F)(F)F + [H] | 4.139 |
| N-H | [NH]CNCC(F)(F)F + [H] | 4.342 |
| C-F | NCNC[C](F)F + [F] | 5.529 |

N#CCN(C=O)COc1ccccc1

| bond | radicals formed | bond dissociation enthalpy (eV) |
| --- | --- | --- |
| C-O | [CH2]N(C=O)CC#N + [O]c1ccccc1 | 2.752 |
| C-N | [CH2]C#N + O=C[N]COc1ccccc1 | 3.661 |
| C-H | N#C[CH]N(C=O)COc1ccccc1 + [H] | 3.765 |
| C-N | N#CC[N]COc1ccccc1 + [CH]=O | 4.071 |
| C-H | N#CCN([C]=O)COc1ccccc1 + [H] | 4.109 |
| C-N | N#CC[N]C=O + [CH2]Oc1ccccc1 | 4.141 |
| C-H | N#CCN([CH]Oc1ccccc1)C=O + [H] | 4.146 |
| C-O | N#CCN(C=O)C[O] + [c]1ccccc1 | 4.411 |
| C-C | [C]#N + [CH2]N(C=O)COc1ccccc1 | 4.785 |
| C-H | N#CCN(C=O)COc1c[c]ccc1 + [H] | 4.891 |
| C-H | N#CCN(C=O)COc1cc[c]cc1 + [H] | 4.931 |
| C-H | N#CCN(C=O)COc1[c]cccc1 + [H] | 4.932 |